## Calculated heats of reaction (isolated molecules, 298.15 K, from a machine-learned potential, ±0.5 kcal/mol)

| reaction | type | reaction enthalpy (kcal/mol) | Gibbs energy of reaction (kcal/mol) |
| --- | --- | --- | --- |
| COC(=O)C(O)S + methane (C) = methyl acetate (COC(C)=O) + OCS | exchange of groups with methane | 2.8 | 0.1 |
| COC(=O)C(O)S + chlorine (ClCl) = COC(=O)C(O)(S)Cl + hydrogen chloride (Cl) | chlorination of a saturated carbon | -27.5 | -26.6 |
| COC(=O)C(O)S + methane (C) = CC(O)S + methyl formate (COC=O) | exchange of groups with methane | 5.7 | 3.9 |
| COC(=O)C(O)S + water (O) = methanol (CO) + O=C(O)C(O)S | hydrolysis of the C(=O)-O bond | 5.6 | 4.5 |